Deprotonation enthalpy by substituent (computed, gas phase, 298.15 K, ±0.6 kcal/mol):

| substituent | molecule | product | deprotonation enthalpy (kcal/mol) |
| --- | --- | --- | --- |
| methylsulfonyl | CS(=O)(=O)c1cc2cccc(C(N)=O)c2[nH]1 | CS(=O)(=O)c1cc2cccc(C(N)=O)c2[n-]1 | 323.6 |
| cyano | N#Cc1cc2cccc(C(N)=O)c2[nH]1 | N#Cc1cc2cccc(C(N)=O)c2[n-]1 | 324.0 |
| formyl | NC(=O)c1cccc2cc(C=O)[nH]c12 | NC(=O)c1cccc2cc(C=O)[n-]c12 | 329.4 |
| chloro | NC(=O)c1cccc2cc(Cl)[nH]c12 | NC(=O)c1cccc2cc(Cl)[n-]c12 | 329.6 |
| carboxy | NC(=O)c1cccc2cc(C(=O)O)[nH]c12 | NC(=O)c1cccc2cc(C(=O)O)[n-]c12 | 331.4 |
| hydroxy | NC(=O)c1cccc2cc(O)[nH]c12 | NC(=O)c1cccc2cc(O)[n-]c12 | 332.3 |
| methylthio | CSc1cc2cccc(C(N)=O)c2[nH]1 | CSc1cc2cccc(C(N)=O)c2[n-]1 | 333.5 |
| dimethylamino | CN(C)c1cc2cccc(C(N)=O)c2[nH]1 | CN(C)c1cc2cccc(C(N)=O)c2[n-]1 | 336.7 |
| amino | NC(=O)c1cccc2cc(N)[nH]c12 | NC(=O)c1cccc2cc(N)[n-]c12 | 336.8 |
| cyclopropyl | NC(=O)c1cccc2cc(C3CC3)[nH]c12 | NC(=O)c1cccc2cc(C3CC3)[n-]c12 | 336.9 |
| isopropyl | CC(C)c1cc2cccc(C(N)=O)c2[nH]1 | CC(C)c1cc2cccc(C(N)=O)c2[n-]1 | 337.8 |
| ethyl | CCc1cc2cccc(C(N)=O)c2[nH]1 | CCc1cc2cccc(C(N)=O)c2[n-]1 | 338.6 |